## Proton affinities, calculated (isolated molecules, 298.15 K, machine-learned potential, ±0.6 kcal/mol)

### C1CC23CCNCC2CNCCC3CN1

ion formed	atom	proton affinity (kcal/mol)
C1CC2C[NH2+]CCC23CCNCC3CN1	N	235.1
C1CC23CCNCC2C[NH2+]CCC3CN1	N	234.7
C1CC23CC[NH2+]CC2CNCCC3CN1	N	233.2

### C1CC23NCSCCC2CCC3N1

ion formed	atom	proton affinity (kcal/mol)
C1CC23NCSCCC2CCC3[NH2+]1	N	228.8
C1CC23[NH2+]CSCCC2CCC3N1	N	228.0
C1CC23NC[SH+]CCC2CCC3N1	S	207.6